# Conformers (calculated, gas phase, atoms numbered as in the SMILES, hydrogens last, from a machine-learned potential, ±0.004 eV)

## C=C[C@@]1(C)CS[C@@H](CCCc2ccnc(C)n2)[C@@H]1C

conformer: shape, ΔE (eV)
1: C1-C2-C3-C4 1°; S6-C7-C8-C9 -61°; C7-C8-C9-C10 -83°; C8-C9-C10-C11 58°; C9-C10-C11-C12 71°, 0.000
2: C1-C2-C3-C4 2°; S6-C7-C8-C9 -55°; C7-C8-C9-C10 -55°; C8-C9-C10-C11 -176°; C9-C10-C11-C12 -92°, 0.012
3: C1-C2-C3-C4 1°; S6-C7-C8-C9 -76°; C7-C8-C9-C10 73°; C8-C9-C10-C11 63°; C9-C10-C11-C12 -130°, 0.040
4: C1-C2-C3-C4 1°; S6-C7-C8-C9 -61°; C7-C8-C9-C10 -179°; C8-C9-C10-C11 -178°; C9-C10-C11-C12 1°, 0.042
5: C1-C2-C3-C4 0°; S6-C7-C8-C9 -76°; C7-C8-C9-C10 71°; C8-C9-C10-C11 63°; C9-C10-C11-C12 -134°, 0.043

## CC[C@@H](O)[C@H](O)CCN

1: C1-C2-C3-O4 59°; C2-C3-O4-H16 169°; C2-C3-C5-O6 -81°; C3-C5-O6-H18 -15°; C3-C5-C7-C8 42°; hydrogen bond O4-H···N9 1.85 Å; hydrogen bond O6-H···O4 2.04 Å, 0.000
2: C1-C2-C3-O4 65°; C2-C3-O4-H16 -156°; C2-C3-C5-O6 -55°; C3-C5-O6-H18 -49°; C3-C5-C7-C8 -46°; hydrogen bond O4-H···N9 2.01 Å, 0.001
3: C1-C2-C3-O4 60°; C2-C3-O4-H16 77°; C2-C3-C5-O6 -69°; C3-C5-O6-H18 174°; C3-C5-C7-C8 155°; hydrogen bond O4-H···O6 2.19 Å; hydrogen bond O6-H···N9 2.13 Å, 0.017
4: C1-C2-C3-O4 64°; C2-C3-O4-H16 62°; C2-C3-C5-O6 66°; C3-C5-O6-H18 175°; C3-C5-C7-C8 -70°; hydrogen bond O4-H···N9 1.87 Å, 0.082
5: C1-C2-C3-O4 58°; C2-C3-O4-H16 -72°; C2-C3-C5-O6 -176°; C3-C5-O6-H18 44°; C3-C5-C7-C8 175°; hydrogen bond O6-H···O4 2.11 Å; hydrogen bond N9-H···O6 2.17 Å, 0.085

## CB[S@@](C)=O

1: C1-B2-S3-C4 -139°, 0.000
2: C1-B2-S3-C4 -140°, 0.002

## C=C[C@@H](OC/C=C/CC(C)=O)S(C)(=O)=O

1: C1-C2-C3-O4 1°; C2-C3-O4-C5 -121°; C3-O4-C5-C6 -65°; O4-C5-C6-C7 106°; C6-C7-C8-C9 110°, 0.000
2: C1-C2-C3-O4 0°; C2-C3-O4-C5 -111°; C3-O4-C5-C6 -69°; O4-C5-C6-C7 120°; C6-C7-C8-C9 7°, 0.033
3: C1-C2-C3-O4 1°; C2-C3-O4-C5 -149°; C3-O4-C5-C6 77°; O4-C5-C6-C7 7°; C6-C7-C8-C9 19°, 0.057
4: C1-C2-C3-O4 2°; C2-C3-O4-C5 -134°; C3-O4-C5-C6 -72°; O4-C5-C6-C7 -83°; C6-C7-C8-C9 -106°, 0.063
5: C1-C2-C3-O4 120°; C2-C3-O4-C5 45°; C3-O4-C5-C6 152°; O4-C5-C6-C7 -1°; C6-C7-C8-C9 120°, 0.122